Enthalpies of isomers (computed, gas phase, 298.15 K)

C10H17FSi (±0.01 eV):

isomer	enthalpy above the lowest of these (eV)
C[Si](C)(C)/C=C/C=C/C=C/CF	0.000
C[Si](C)(C)/C=C/C=C\C=C\CF	0.021
C[Si](C)(C)/C=C/C=C/C=C\CF	0.072
C[Si](C)(C)/C=C/C=C\C=C/CF	0.148

C3H5N5O4S2 (±0.01 eV):

isomer	enthalpy above the lowest of these (eV)
O=S(=O)(CN(O)/C=N\O)c1nnns1	0.000
O=S(=O)(CN(O)/C=N/O)c1nnns1	0.020

C5H7BO5 (±0.02 eV):

isomer	enthalpy above the lowest of these (eV)
CC(=O)C(=O)CC(=O)B(O)O	0.000
CC(=O)CC(=O)C(=O)B(O)O	0.016

C19H28N2O2 (±0.014 eV):

isomer	enthalpy above the lowest of these (eV)
CN(C)[C@]1(C)C[C@H]2OCCC[C@@H]2[C@@H](NC(=O)c2ccccc2)C1	0.000
CN(C)[C@]1(C)C[C@H](NC(=O)c2ccccc2)[C@@H]2CCCO[C@H]2C1	0.147
CN(C)[C@]1(C)C[C@@H](NC(=O)c2ccccc2)[C@H]2CCCO[C@@H]2C1	0.184
CN(C)[C@]1(C)C[C@@H](NC(=O)c2ccccc2)[C@@H]2CCCO[C@@H]2C1	0.305